## Computed conformers (gas phase, atoms numbered as in the SMILES, hydrogens last, ±0.004 eV)

### C1CC[C@H](CO[C@@H]2CCOC2)NC1

conformer: shape | ΔE (eV)
1: C3-C4-C5-O6 62°; C4-C5-O6-C7 82°; C5-O6-C7-C8 -89°; C5 on C4 equatorial | 0.000
2: C3-C4-C5-O6 178°; C4-C5-O6-C7 174°; C5-O6-C7-C8 62°; C5 on C4 axial | 0.007
3: C3-C4-C5-O6 -49°; C4-C5-O6-C7 -80°; C5-O6-C7-C8 -135°; C5 on C4 equatorial | 0.035
4: C3-C4-C5-O6 -56°; C4-C5-O6-C7 -177°; C5-O6-C7-C8 -73°; C5 on C4 equatorial | 0.036
5: C3-C4-C5-O6 -56°; C4-C5-O6-C7 -175°; C5-O6-C7-C8 -167°; C5 on C4 axial | 0.050

### C1CCC(COc2nnno2)CC1

1: C3-C4-C5-O6 178°; C4-C5-O6-C7 -80°; C5-O6-C7-N8 -2°; C5 on C4 equatorial | 0.000
2: C3-C4-C5-O6 -62°; C4-C5-O6-C7 179°; C5-O6-C7-N8 0°; C5 on C4 equatorial | 0.001
3: C3-C4-C5-O6 62°; C4-C5-O6-C7 -179°; C5-O6-C7-N8 0°; C5 on C4 equatorial | 0.014
4: C3-C4-C5-O6 -172°; C4-C5-O6-C7 -131°; C5-O6-C7-N8 1°; C5 on C4 equatorial | 0.040
5: C3-C4-C5-O6 64°; C4-C5-O6-C7 -105°; C5-O6-C7-N8 -2°; C5 on C4 equatorial | 0.041

### C1CCC(COc2nnon2)C1

1: C3-C4-C5-O6 -63°; C4-C5-O6-C7 -177°; C5-O6-C7-N8 -180° | 0.000
2: C3-C4-C5-O6 180°; C4-C5-O6-C7 179°; C5-O6-C7-N8 180° | 0.002
3: C3-C4-C5-O6 -62°; C4-C5-O6-C7 -79°; C5-O6-C7-N8 179° | 0.020
4: C3-C4-C5-O6 60°; C4-C5-O6-C7 -180°; C5-O6-C7-N8 -180° | 0.022
5: C3-C4-C5-O6 67°; C4-C5-O6-C7 -98°; C5-O6-C7-N8 180° | 0.049